Conformers, calculated (isolated molecules, atoms numbered as in the SMILES, hydrogens last, ±0.004 eV)

OCc1coc(S)n1:

| conformer | shape | ΔE (eV) |
| --- | --- | --- |
| 1 | H9-O1-C2-C3 49°; O1-C2-C3-C4 123°; O5-C6-S7-H13 179° | 0.000 |
| 2 | H9-O1-C2-C3 -51°; O1-C2-C3-C4 -122°; O5-C6-S7-H13 1° | 0.015 |
| 3 | H9-O1-C2-C3 178°; O1-C2-C3-C4 -1°; O5-C6-S7-H13 179° | 0.042 |
| 4 | H9-O1-C2-C3 -180°; O1-C2-C3-C4 0°; O5-C6-S7-H13 -2° | 0.057 |

13
OCc1coc(S)n1 conformer 1, 0.000 eV
O -2.2244 -1.1399 -0.3137
C -1.0271 -1.0625 -1.0655
C 0.0583 -0.3995 -0.2935
C 1.2937 -0.8141 0.0451
O 1.8964 0.1859 0.7746
C 0.9572 1.1508 0.8366
S 1.4094 2.5822 1.7170
N -0.1498 0.8800 0.2305
H -2.3879 -0.2620 0.0417
H -0.7418 -2.0816 -1.3153
H -1.1942 -0.5151 -1.9972
H 1.8694 -1.7030 -0.1237
H 0.2408 3.1788 1.4634

13
OCc1coc(S)n1 conformer 2, 0.015 eV
O 2.3282 -1.1885 -0.3790
C 1.6112 -0.7049 0.7418
C 0.3551 -0.0227 0.3293
C -0.0944 1.2273 0.5495
O -1.3174 1.3597 -0.0707
C -1.5184 0.1544 -0.6444
S -2.9747 -0.1096 -1.5580
N -0.5802 -0.7087 -0.4500
H 1.7087 -1.6967 -0.9098
H 2.2651 -0.0070 1.2595
H 1.3716 -1.5226 1.4271
H 0.2788 2.0886 1.0681
H -3.4336 1.1306 -1.3634

13
OCc1coc(S)n1 conformer 3, 0.042 eV
O 1.2086 1.9111 -1.2101
C 0.9675 0.5165 -1.2810
C 0.1147 0.1490 -0.1233
C -0.3718 0.9264 0.8624
O -1.1109 0.1225 1.7045
C -1.0109 -1.1018 1.1530
S -1.8479 -2.3762 1.9939
N -0.3051 -1.1665 0.0733
H 1.7804 2.1556 -1.9382
H 1.8991 -0.0539 -1.2358
H 0.4523 0.2453 -2.2064
H -0.3071 1.9674 1.1064
H -1.4689 -3.2954 1.1012

13
OCc1coc(S)n1 conformer 4, 0.057 eV
O -0.5555 -2.5097 -0.1484
C -0.1876 -1.5708 0.8472
C -0.0248 -0.2541 0.1828
C -0.1804 0.0738 -1.1135
O 0.0816 1.4226 -1.2407
C 0.3824 1.8114 0.0151
S 0.7776 3.4809 0.3082
N 0.3413 0.8795 0.9066
H -0.6703 -3.3632 0.2698
H 0.7530 -1.8476 1.3308
H -0.9530 -1.4891 1.6233
H -0.4453 -0.4616 -2.0026
H 0.6808 3.8281 -0.9788

OCc1nc(Cl)co1:

| conformer | shape | ΔE (eV) |
| --- | --- | --- |
| 1 | H9-O1-C2-C3 3°; O1-C2-C3-N4 -2°; hydrogen bond O1-H···N4 2.16 Å | 0.000 |
| 2 | H9-O1-C2-C3 64°; O1-C2-C3-N4 124° | 0.053 |
| 3 | H9-O1-C2-C3 173°; O1-C2-C3-N4 118° | 0.100 |

12
OCc1nc(Cl)co1 conformer 1, 0.000 eV
O -0.5709 1.6767 -1.8172
C 0.1075 0.4536 -1.6959
C 0.0704 -0.0306 -0.2884
N -0.4716 0.5881 0.7075
C -0.2331 -0.2504 1.7817
Cl -0.7573 0.1275 3.3531
C 0.4466 -1.3406 1.3715
O 0.6488 -1.2055 0.0213
H -0.8676 1.9318 -0.9368
H 1.1501 0.5646 -2.0040
H -0.3513 -0.2960 -2.3442
H 0.8285 -2.2192 1.8515

12
OCc1nc(Cl)co1 conformer 2, 0.053 eV
O -1.0210 0.5290 -2.2216
C -1.4140 -0.0312 -0.9852
C -0.3281 0.0243 0.0326
N -0.3562 0.5516 1.2119
C 0.9060 0.3005 1.7143
Cl 1.3725 0.8064 3.2691
C 1.6449 -0.3669 0.8035
O 0.8508 -0.5582 -0.2939
H -0.3127 -0.0066 -2.5846
H -2.2457 0.5573 -0.6119
H -1.7454 -1.0657 -1.1065
H 2.6489 -0.7406 0.7723

12
OCc1nc(Cl)co1 conformer 3, 0.100 eV
O 1.8638 -1.4505 0.2760
C 0.5162 -1.5377 -0.1534
C -0.0662 -0.1733 -0.1229
N -0.5285 0.5063 -1.1225
C -0.9542 1.6854 -0.5459
Cl -1.6526 2.9368 -1.4622
C -0.7228 1.6602 0.7840
O -0.1519 0.4542 1.0702
H 2.2098 -2.3404 0.3587
H -0.0632 -2.1897 0.5049
H 0.4334 -1.8975 -1.1787
H -0.8838 2.3462 1.5917

Oc1coc(C(F)(F)F)n1:

| conformer | shape | ΔE (eV) |
| --- | --- | --- |
| 1 | H11-O1-C2-C3 179°; O4-C5-C6-F7 179° | 0.000 |
| 2 | H11-O1-C2-C3 1°; O4-C5-C6-F7 -59° | 0.129 |

12
Oc1coc(C(F)(F)F)n1 conformer 1, 0.000 eV
O -1.0931 0.3811 -2.5860
C -0.4651 0.0015 -1.4644
C 0.3622 -1.0552 -1.2835
O 0.7594 -1.0276 0.0333
C 0.1405 0.0406 0.5395
C 0.3817 0.3439 1.9880
F -0.2736 1.4339 2.3494
F 1.6811 0.5321 2.2223
F -0.0199 -0.6678 2.7589
N -0.6017 0.7005 -0.2855
H -1.6144 1.1598 -2.3712
H 0.7429 -1.8428 -1.9009

12
Oc1coc(C(F)(F)F)n1 conformer 2, 0.129 eV
O 2.0005 1.9369 0.2237
C 0.8940 1.1780 0.1642
C -0.4188 1.4739 0.3357
O -1.1216 0.3060 0.1591
C -0.1727 -0.5990 -0.1053
C -0.6331 -2.0041 -0.3572
F -1.3075 -2.4767 0.6925
F 0.3970 -2.7981 -0.5884
F -1.4513 -2.0522 -1.4102
N 1.0390 -0.1603 -0.1192
H 1.7577 2.8390 0.4426
H -0.9832 2.3566 0.5627

Oc1coc(Cc2ccccc2)n1:

| conformer | shape | ΔE (eV) |
| --- | --- | --- |
| 1 | H14-O1-C2-C3 -179°; O4-C5-C6-C7 83°; C5-C6-C7-C8 72° | 0.000 |
| 2 | H14-O1-C2-C3 -179°; O4-C5-C6-C7 145°; C5-C6-C7-C8 -83° | 0.045 |
| 3 | H14-O1-C2-C3 1°; O4-C5-C6-C7 78°; C5-C6-C7-C8 79° | 0.124 |

Oc1coc(O)n1:

| conformer | shape | ΔE (eV) |
| --- | --- | --- |
| 1 | H8-O1-C2-C3 178°; O4-C5-O6-H10 -180° | 0.000 |
| 2 | H8-O1-C2-C3 -179°; O4-C5-O6-H10 0° | 0.068 |
| 3 | H8-O1-C2-C3 -2°; O4-C5-O6-H10 179° | 0.106 |
| 4 | H8-O1-C2-C3 2°; O4-C5-O6-H10 0° | 0.201 |

10
Oc1coc(O)n1 conformer 1, 0.000 eV
O -2.1213 0.3309 0.7806
C -0.8601 0.0070 0.4528
C -0.0569 -0.9125 1.0219
O 1.1487 -0.8687 0.3186
C 0.9481 0.0675 -0.5950
O 1.9729 0.3005 -1.4033
N -0.2099 0.6414 -0.5946
H -2.3878 1.0448 0.1952
H -0.1334 -1.6090 1.8303
H 1.6996 0.9981 -2.0067

10
Oc1coc(O)n1 conformer 2, 0.068 eV
O -1.1541 1.9291 0.7358
C -0.5828 0.8096 0.2656
C -1.1071 -0.1083 -0.5696
O -0.1141 -1.0761 -0.7497
C 0.9001 -0.6355 -0.0029
O 2.0063 -1.3665 0.0229
N 0.7099 0.4695 0.6299
H -0.5011 2.3590 1.2949
H -2.0343 -0.2476 -1.0842
H 1.8772 -2.1332 -0.5428

10
Oc1coc(O)n1 conformer 3, 0.106 eV
O -1.0624 0.3048 -1.9658
C -0.4163 0.0097 -0.8231
C 0.1172 -1.1429 -0.3632
O 0.6636 -0.8555 0.8868
C 0.4014 0.4352 1.0482
O 0.8308 0.9592 2.1875
N -0.2312 1.0282 0.0923
H -1.0959 -0.4787 -2.5186
H 0.2065 -2.1499 -0.7172
H 0.5863 1.8898 2.1733

10
Oc1coc(O)n1 conformer 4, 0.201 eV
O -0.2716 1.4248 -1.8507
C -0.1407 0.6309 -0.7733
C -0.6698 0.7109 0.4669
O -0.1831 -0.3920 1.1701
C 0.5872 -1.0176 0.2721
O 1.1980 -2.1280 0.6628
N 0.6673 -0.4828 -0.8945
H -0.8299 2.1714 -1.6243
H -1.3258 1.3768 0.9893
H 0.9686 -2.2943 1.5815

Oc1coc(S)n1:

| conformer | shape | ΔE (eV) |
| --- | --- | --- |
| 1 | H8-O1-C2-C3 -180°; O4-C5-S6-H10 180° | 0.000 |
| 2 | H8-O1-C2-C3 179°; O4-C5-S6-H10 -1° | 0.010 |
| 3 | H8-O1-C2-C3 1°; O4-C5-S6-H10 179° | 0.120 |
| 4 | H8-O1-C2-C3 0°; O4-C5-S6-H10 -1° | 0.139 |

10
Oc1coc(S)n1 conformer 1, 0.000 eV
O 0.3987 -1.4259 1.7917
C -0.0357 -0.6853 0.7594
C -1.2631 -0.6683 0.1993
O -1.2123 0.2581 -0.8306
C 0.0434 0.7202 -0.8012
S 0.4426 1.9246 -1.9913
N 0.8008 0.2061 0.1161
H 1.3185 -1.1898 1.9381
H -2.1907 -1.1755 0.3654
H 1.6978 2.0359 -1.5469

10
Oc1coc(S)n1 conformer 2, 0.010 eV
O -1.0765 -1.7997 -1.2548
C -0.4315 -0.7908 -0.6479
C 0.5284 0.0131 -1.1506
O 0.8734 0.8958 -0.1370
C 0.0881 0.5438 0.8906
S 0.2034 1.4189 2.3885
N -0.7109 -0.4486 0.6601
H -1.6844 -2.1700 -0.6086
H 1.0404 0.1080 -2.0857
H 1.1695 2.2294 1.9453

10
Oc1coc(S)n1 conformer 3, 0.120 eV
O -0.2994 0.9351 -2.0666
C -0.2480 0.4697 -0.8049
C -1.0150 0.7222 0.2800
O -0.5022 -0.0392 1.3160
C 0.5344 -0.6856 0.7605
S 1.4192 -1.7504 1.8141
N 0.7444 -0.4332 -0.4909
H -1.0199 1.5644 -2.1401
H -1.8674 1.3347 0.4948
H 2.2538 -2.1177 0.8371

10
Oc1coc(S)n1 conformer 4, 0.139 eV
O -1.0885 1.5915 -1.4787
C -0.4842 0.6826 -0.6917
C -0.0503 -0.5746 -0.9381
O 0.4975 -1.0466 0.2438
C 0.3423 -0.0239 1.1020
S 0.9097 -0.1976 2.7363
N -0.2300 1.0289 0.6168
H -1.1991 1.2229 -2.3574
H -0.0384 -1.2343 -1.7825
H 1.3411 -1.4490 2.5495